Calculated positions (Å), relaxed molecules. Atoms in no particular order

atom x y z
H1 1.111 -1.193 1.356
H2 1.393 0.612 -1.414
C3 -0.896 2.158 1.412
C4 -1.172 -0.126 0.073
H5 -0.776 3.068 1.944
C6 0.148 -0.544 -0.562
H7 -1.900 -0.043 -0.733
C8 1.282 -0.573 0.465
H9 -1.503 -0.921 0.742
H10 0.580 -2.002 -1.735
O11 0.500 0.292 -1.606
O12 2.322 0.007 0.270
C13 -1.050 1.132 0.801
O14 -0.039 -1.869 -1.011

Bonds of each atom but hydrogen, with their lengths:
C3: H5 1.061, C13 1.204
C4: C6 1.523, H7 1.089, H9 1.090, C13 1.459
C6: C4 1.523, C8 1.530, O11 1.383, O14 1.411
C8: H1 1.099, C6 1.530, O12 1.207
O11: H2 0.968, C6 1.383
O12: C8 1.207
C13: C3 1.204, C4 1.459
O14: C6 1.411, H10 0.962

Double bond: C8=O12
Triple bond: C3#C13

SMILES: C#CCC(O)(O)C=O

Atoms in the order of the SMILES: C3, C13, C4, C6, O11, O14, C8, O12


atom x y z
N1 3.638 -0.467 0.415
C2 -2.829 -0.441 0.844
C3 1.632 -0.694 -0.911
H4 -3.864 -0.101 0.809
H5 -0.201 -0.141 -1.897
H6 -3.061 2.283 0.661
H7 -2.219 0.568 -0.949
C8 2.275 -0.967 -2.058
H9 3.293 -1.330 -2.067
H10 -2.777 -1.440 0.415
H11 3.973 0.160 -0.290
H12 -1.709 1.930 1.737
H13 -1.407 2.642 0.151
C14 -2.030 1.933 0.694
C15 -0.496 0.055 0.165
H16 1.769 -0.865 -3.008
H17 -2.532 -0.511 1.893
C18 2.343 -0.894 0.397
C19 0.242 -0.243 -0.911
C20 -1.914 0.530 0.100
H21 -0.070 -0.067 1.154
H22 4.119 -0.513 1.295
O23 1.824 -1.426 1.359

Bonds of each atom but hydrogen, with their lengths:
N1: H11 1.001, C18 1.364, H22 1.004
C2: H4 1.090, H10 1.088, H17 1.092, C20 1.528
C3: C8 1.343, C18 1.502, C19 1.461
C8: C3 1.343, H9 1.081, H16 1.081
C14: H6 1.089, H12 1.091, H13 1.089, C20 1.528
C15: C19 1.338, C20 1.497, H21 1.084
C18: N1 1.364, C3 1.502, O23 1.216
C19: C3 1.461, H5 1.086, C15 1.338
C20: C2 1.528, H7 1.093, C14 1.528, C15 1.497
O23: C18 1.216

Double bonds: C3=C8, C15=C19, C18=O23

SMILES: C=C(/C=C/C(C)C)C(N)=O

Atoms in the order of the SMILES: C8, C3, C19, C15, C20, C2, C14, C18, N1, O23


atom x y z
H1 -1.349 0.713 1.819
H2 -1.730 -1.871 -2.914
C3 2.188 1.931 1.207
H4 -0.157 0.330 -1.474
H5 1.123 -1.812 0.422
C6 -1.495 -0.829 -2.699
H7 -1.188 -0.354 -3.631
Cl8 -0.333 -2.147 2.217
C9 0.056 2.331 1.885
C10 -0.334 1.028 1.619
H11 -0.658 3.043 2.280
H12 0.503 -1.206 -1.993
H13 3.189 2.314 1.056
C14 1.896 0.604 0.907
C15 -0.845 -1.354 -0.325
C16 -0.409 -0.719 -1.639
H17 -1.747 -0.862 0.046
C18 0.605 0.134 1.110
N19 1.295 2.796 1.685
H20 -1.097 -2.404 -0.482
H21 -2.412 -0.344 -2.363
H22 2.668 -0.049 0.522
C23 0.233 -1.275 0.746

Bonds of each atom but hydrogen, with their lengths:
C3: H13 1.082, C14 1.391, N19 1.332
C6: H2 1.090, H7 1.090, C16 1.522, H21 1.090
Cl8: C23 1.801
C9: C10 1.386, H11 1.083, N19 1.338
C10: H1 1.081, C9 1.386, C18 1.393
C14: C3 1.391, C18 1.389, H22 1.082
C15: C16 1.523, H17 1.092, H20 1.091, C23 1.522
C16: H4 1.091, C6 1.522, H12 1.093, C15 1.523
C18: C10 1.393, C14 1.389, C23 1.502
N19: C3 1.332, C9 1.338
C23: H5 1.089, Cl8 1.801, C15 1.522, C18 1.502

Aromatic bonds: C3:C14, C3:N19, C9:C10, C9:N19, C10:C18, C14:C18

SMILES: CCC[C@H](Cl)c1ccncc1

Atoms in the order of the SMILES: C6, C16, C15, C23, Cl8, C18, C14, C3, N19, C9, C10


atom x y z
H1 -1.190 -1.609 -0.529
H2 0.190 2.981 0.667
C3 -0.564 -2.472 -0.700
O4 -1.556 1.154 -1.105
Br5 2.555 -1.740 1.613
O6 -2.385 2.652 0.343
H7 -3.145 2.549 -0.244
O8 0.543 -0.255 0.450
C9 0.743 -2.443 -0.452
H10 2.176 -0.835 -0.645
C11 -0.174 1.958 0.708
C12 1.457 -1.243 0.058
H13 1.374 -3.301 -0.638
O14 1.944 1.370 -0.265
C15 0.907 1.030 0.230
C16 -1.420 1.847 -0.134
H17 -1.021 -3.366 -1.097
H18 -0.436 1.726 1.740

Bonds of each atom but hydrogen, with their lengths:
C3: H1 1.080, C9 1.331, H17 1.080
O4: C16 1.201
Br5: C12 1.967
O6: H7 0.966, C16 1.344
O8: C12 1.402, C15 1.354
C9: C3 1.331, C12 1.487, H13 1.081
C11: H2 1.087, C15 1.503, C16 1.508, H18 1.090
C12: Br5 1.967, O8 1.402, C9 1.487, H10 1.085
O14: C15 1.198
C15: O8 1.354, C11 1.503, O14 1.198
C16: O4 1.201, O6 1.344, C11 1.508

Double bonds: C3=C9, O4=C16, O14=C15

SMILES: C=C[C@H](Br)OC(=O)CC(=O)O

Atoms in the order of the SMILES: C3, C9, C12, Br5, O8, C15, O14, C11, C16, O4, O6


atom x y z
C1 0.444 4.388 -1.393
H2 2.622 1.842 -0.882
C3 0.909 0.798 0.935
C4 1.733 2.450 -0.772
C5 0.753 2.067 0.144
H6 0.498 0.920 1.938
C7 -1.899 -4.528 0.524
C8 -0.387 2.861 0.279
H9 0.415 0.248 -1.523
C10 -1.312 -3.440 1.224
H11 -1.158 2.564 0.977
H12 -2.729 -5.112 0.891
H13 -1.426 4.621 -0.362
C14 -0.540 4.014 -0.481
H15 1.619 -1.889 0.850
C16 1.581 3.603 -1.538
H17 0.385 -1.551 2.067
O18 0.617 -0.568 -1.051
O19 -1.173 -0.127 0.349
S20 -0.015 -3.648 -0.959
H21 0.325 5.285 -1.983
H22 1.966 0.546 1.027
H23 -1.631 -0.916 0.035
C24 -0.269 -2.861 0.550
C25 0.205 -0.394 0.282
C26 0.557 -1.697 1.001
H27 2.351 3.886 -2.241
C28 -1.286 -4.757 -0.674
H29 -1.523 -5.509 -1.408
H30 -1.634 -3.098 2.198

Bonds of each atom but hydrogen, with their lengths:
C1: C14 1.393, C16 1.389, H21 1.080
C3: C5 1.503, H6 1.091, H22 1.091, C25 1.531
C4: H2 1.083, C5 1.395, C16 1.393
C5: C3 1.503, C4 1.395, C8 1.396
C7: C10 1.421, H12 1.079, C28 1.365
C8: C5 1.396, H11 1.082, C14 1.389
C10: C7 1.421, C24 1.370, H30 1.081
C14: C1 1.393, C8 1.389, H13 1.081
C16: C1 1.389, C4 1.393, H27 1.080
O18: H9 0.964, C25 1.406
O19: H23 0.965, C25 1.405
S20: C24 1.721, C28 1.711
C24: C10 1.370, S20 1.721, C26 1.497
C25: C3 1.531, O18 1.406, O19 1.405, C26 1.529
C26: H15 1.090, H17 1.090, C24 1.497, C25 1.529
C28: C7 1.365, S20 1.711, H29 1.077

Aromatic bonds: C1:C14, C1:C16, C4:C5, C4:C16, C5:C8, C7:C10, C7:C28, C8:C14, C10:C24, S20:C24, S20:C28

SMILES: OC(O)(Cc1ccccc1)Cc1cccs1

Atoms in the order of the SMILES: O19, C25, O18, C3, C5, C4, C16, C1, C14, C8, C26, C24, C10, C7, C28, S20


atom x y z
H1 -1.671 0.977 -5.149
H2 -2.269 2.568 -1.590
C3 -0.473 1.199 -3.446
C4 0.361 -0.576 0.373
C5 -1.590 2.528 -0.738
H6 2.150 -1.101 4.614
C7 0.483 -3.454 2.834
C8 1.171 -2.846 3.869
C9 1.334 -0.817 2.633
H10 1.022 0.260 0.195
C11 -0.217 2.126 -1.176
H12 0.825 3.772 -0.372
C13 0.225 -2.720 1.683
C14 1.608 -1.538 3.789
C15 -0.682 -0.800 -0.438
H16 0.179 -4.486 2.927
H17 1.665 0.211 2.558
H18 0.176 1.939 -3.900
H19 -1.404 -1.580 -0.239
F20 1.436 -3.555 4.979
C21 0.630 -1.386 1.567
H22 -0.276 -3.203 0.856
H23 0.903 0.490 -1.986
H24 1.859 2.503 -1.233
O25 -1.010 -0.143 -1.575
C26 -0.123 0.873 -2.023
C27 0.880 2.837 -0.911
H28 -2.142 -0.058 -3.685
H29 -1.993 1.798 -0.037
C30 -1.487 0.676 -4.129
H31 -1.569 3.503 -0.254

Bonds of each atom but hydrogen, with their lengths:
C3: H18 1.084, C26 1.501, C30 1.330
C4: H10 1.081, C15 1.340, C21 1.468
C5: H2 1.090, C11 1.496, H29 1.089, H31 1.089
C7: C8 1.384, C13 1.389, H16 1.080
C8: C7 1.384, C14 1.381, F20 1.344
C9: C14 1.390, H17 1.083, C21 1.398
C11: C5 1.496, C26 1.515, C27 1.334
C13: C7 1.389, C21 1.399, H22 1.081
C14: H6 1.080, C8 1.381, C9 1.390
C15: C4 1.340, H19 1.081, O25 1.354
F20: C8 1.344
C21: C4 1.468, C9 1.398, C13 1.399
O25: C15 1.354, C26 1.421
C26: C3 1.501, C11 1.515, H23 1.096, O25 1.421
C27: C11 1.334, H12 1.081, H24 1.083
C30: H1 1.079, C3 1.330, H28 1.079

Double bonds: C3=C30, C4=C15, C11=C27
Aromatic bonds: C7:C8, C7:C13, C8:C14, C9:C14, C9:C21, C13:C21

SMILES: C=C[C@H](O/C=C/c1ccc(F)cc1)C(=C)C

Atoms in the order of the SMILES: C30, C3, C26, O25, C15, C4, C21, C9, C14, C8, F20, C7, C13, C11, C27, C5